Conformers of CCO[C@H]1NCC[C@@H]2CCCCCC[C@H]21, calculated (isolated molecules, atoms numbered as in the SMILES, hydrogens last, from a machine-learned potential, ±0.4 kJ/mol)

| conformer | shape | relative energy (kJ/mol) |
| --- | --- | --- |
| 1 | C1-C2-O3-C4 172°; C2-O3-C4-N5 67°; O3 on C4 axial; C9 on C8 equatorial; C14 on C15 equatorial | 0.0 |
| 2 | C1-C2-O3-C4 178°; C2-O3-C4-N5 65°; O3 on C4 axial; C9 on C8 equatorial; C14 on C15 equatorial | 0.1 |
| 3 | C1-C2-O3-C4 -177°; C2-O3-C4-N5 69°; O3 on C4 axial; C9 on C8 equatorial; C14 on C15 equatorial | 5.2 |
| 4 | C1-C2-O3-C4 87°; C2-O3-C4-N5 80°; O3 on C4 axial; C9 on C8 equatorial; C14 on C15 equatorial | 5.3 |
| 5 | C1-C2-O3-C4 -70°; C2-O3-C4-N5 98°; O3 on C4 axial; C9 on C8 equatorial; C14 on C15 equatorial | 8.6 |